Vibrations (calculated, gas phase, harmonic)

**CC(=O)[C@H](CC=O)CC1CC1, C9H14O2**

Harmonic vibrations (cm^-1): 56, 71, 82, 103, 121, 146, 160, 188, 243, 262, 275, 366, 423, 434, 581, 600, 673, 749, 777, 785, 829, 840, 906, 922, 955, 974, 996, 1028, 1048, 1068, 1080, 1088, 1112, 1140, 1157, 1199, 1204, 1226, 1239, 1271, 1295, 1343, 1377, 1385, 1408, 1417, 1430, 1442, 1474, 1475, 1484, 1489, 1520, 1768, 1776, 2941, 3020, 3029, 3045, 3053, 3067, 3075, 3121, 3142, 3144, 3149, 3162, 3229, 3242
Zero-point energy: 134.2 kcal/mol
Entropy at 298.15 K (vibrations below 60 cm^-1 counted as 60): 457.9 J/(mol K)
Rotational constants (GHz): 2.033, 0.683, 0.597

**CC(=O)[C@H](CC=O)CCCl, C7H11ClO2**

Harmonic vibrations (cm^-1): 55, 61, 82, 111, 144, 159, 185, 187, 255, 276, 313, 397, 464, 582, 601, 660, 690, 748, 776, 878, 920, 955, 978, 1018, 1041, 1074, 1115, 1122, 1184, 1200, 1221, 1262, 1306, 1337, 1377, 1386, 1391, 1413, 1419, 1443, 1474, 1477, 1484, 1502, 1767, 1777, 2943, 3028, 3034, 3041, 3067, 3079, 3088, 3096, 3116, 3152, 3164
Zero-point energy: 107.3 kcal/mol
Entropy at 298.15 K (vibrations below 60 cm^-1 counted as 60): 448.3 J/(mol K)
Rotational constants (GHz): 1.674, 0.665, 0.634

**CC(=O)[C@H](CC=O)CCN, C7H13NO2**

Harmonic vibrations (cm^-1): 32, 60, 73, 125, 143, 152, 178, 190, 244, 260, 277, 324, 413, 516, 577, 592, 673, 738, 782, 847, 898, 907, 928, 971, 1015, 1024, 1056, 1064, 1111, 1137, 1168, 1202, 1254, 1264, 1316, 1341, 1357, 1386, 1394, 1410, 1422, 1430, 1440, 1473, 1484, 1492, 1528, 1661, 1770, 1776, 2939, 2994, 3017, 3037, 3042, 3067, 3075, 3083, 3096, 3114, 3163, 3500, 3588
Zero-point energy: 123.8 kcal/mol
Entropy at 298.15 K (vibrations below 60 cm^-1 counted as 60): 451.4 J/(mol K)
Rotational constants (GHz): 1.653, 0.936, 0.757